Geometry and vibrations (computed, gas phase, Å, at the energy minimum):

**C=CCC(OC)(OC)c1ccc(N)cc1, C12H17NO2**

Harmonic vibrations (cm^-1): 43, 54, 90, 95, 106, 136, 144, 166, 174, 196, 250, 280, 282, 302, 348, 368, 384, 407, 417, 421, 485, 521, 580, 591, 633, 649, 676, 718, 763, 834, 837, 848, 884, 934, 946, 964, 982, 987, 1019, 1033, 1038, 1088, 1102, 1114, 1144, 1149, 1172, 1186, 1189, 1196, 1214, 1226, 1257, 1305, 1314, 1325, 1331, 1340, 1352, 1460, 1464, 1468, 1476, 1484, 1496, 1506, 1520, 1529, 1558, 1634, 1657, 1674, 1695, 3030, 3031, 3052, 3098, 3099, 3104, 3138, 3140, 3145, 3157, 3170, 3171, 3188, 3219, 3231, 3567, 3669
Zero-point energy: 7.403 eV
Entropy at 298.15 K (vibrations below 60 cm^-1 counted as 60): 521.5 J/(mol K)
Rotational constants (GHz): 0.951, 0.404, 0.347

32
C12H17NO2
H -1.7891 -1.8725 1.3500
C 0.5103 -1.6552 2.6512
C -0.4348 2.1291 -2.0044
C -0.8216 1.3701 -0.9112
H 0.1678 -2.6366 2.3208
H -2.1713 -0.9025 -0.0601
O -1.1637 0.4878 1.8192
H 1.4613 -1.7663 3.1641
C -0.7579 -3.7227 -0.2141
H -1.2941 -4.1405 0.6288
H 2.1039 -0.1610 -0.2297
H 0.5506 3.1197 -4.1828
H -0.1535 -2.0217 -1.2677
C 0.8780 2.0671 -2.4788
O 0.7554 -0.7983 1.5494
H 2.0974 2.5348 -4.0307
H -1.8385 1.4395 -0.5474
C 1.3907 0.4780 -0.7276
H 2.8074 1.1790 -2.1771
C -0.4629 1.5808 2.3923
H -0.1363 2.2879 1.6284
N 1.2869 2.8759 -3.5416
H 0.4079 1.2408 2.9534
H -0.2221 -1.2231 3.3337
C -1.3552 -1.3960 0.4706
H -0.2778 -4.4161 -0.8894
H -1.1489 2.7808 -2.4913
H -1.1630 2.0682 3.0643
C -0.3962 -0.2899 0.9225
C 0.0839 0.5365 -0.2553
C -0.6996 -2.4071 -0.4140
C 1.7849 1.2333 -1.8257

**C=CCCC(Br)(OC)OC, C7H13BrO2**

Harmonic vibrations (cm^-1): 48, 61, 112, 121, 133, 142, 173, 194, 218, 236, 288, 304, 348, 359, 427, 472, 596, 649, 718, 784, 820, 936, 946, 966, 1019, 1042, 1061, 1093, 1126, 1183, 1185, 1200, 1212, 1227, 1266, 1282, 1310, 1324, 1341, 1387, 1460, 1475, 1483, 1486, 1500, 1501, 1512, 1515, 1520, 1694, 3040, 3047, 3055, 3082, 3092, 3116, 3134, 3139, 3140, 3148, 3164, 3172, 3237
Zero-point energy: 5.270 eV
Entropy at 298.15 K (vibrations below 60 cm^-1 counted as 60): 468.3 J/(mol K)
Rotational constants (GHz): 1.378, 0.514, 0.480

23
C7H13BrO2
H -0.7999 -0.5594 3.0634
H 0.5575 -1.4771 -0.1041
C 3.0311 -1.8454 -0.8733
H 0.0599 -0.9514 -1.7042
O -1.7159 0.7632 -0.8491
C 0.7747 -0.7645 -0.9014
H -0.0810 1.0235 2.6782
C -0.2889 0.0219 2.3037
H -3.2856 1.6769 0.1433
H 4.0353 -1.9474 -1.2579
H -3.3632 -0.1027 0.0756
C -3.0920 0.7973 -0.4691
C 0.5790 0.6690 -0.3999
C -0.8156 0.8790 0.1499
Br -0.8458 2.8530 0.8183
H 2.4922 -0.3413 -2.2181
C 2.1723 -0.9702 -1.3934
H 0.6421 -0.4742 2.0299
H 1.3106 0.9116 0.3685
H 2.7456 -2.4874 -0.0499
H 0.7158 1.3823 -1.2106
O -1.1815 0.0839 1.1989
H -3.6467 0.8593 -1.3986

**C=CCCC(C#N)(OC)OC, C8H13NO2**

Harmonic vibrations (cm^-1): 49, 94, 95, 114, 126, 151, 162, 169, 180, 249, 252, 321, 328, 411, 454, 507, 532, 561, 576, 690, 756, 789, 928, 931, 949, 1001, 1026, 1032, 1079, 1116, 1138, 1143, 1183, 1189, 1190, 1226, 1245, 1282, 1312, 1332, 1333, 1419, 1460, 1471, 1480, 1489, 1497, 1502, 1511, 1518, 1527, 1695, 2292, 3030, 3035, 3038, 3063, 3068, 3108, 3112, 3118, 3150, 3158, 3160, 3164, 3242
Zero-point energy: 5.487 eV
Entropy at 298.15 K (vibrations below 60 cm^-1 counted as 60): 465.9 J/(mol K)
Rotational constants (GHz): 1.611, 0.708, 0.623

24
C8H13NO2
H 0.2293 -1.2901 -0.1880
H 0.9861 2.0284 -2.6229
H 0.5461 -0.0061 1.9719
H 2.2045 0.0653 -1.3837
C 0.0146 1.5699 -2.8023
H 2.2283 -0.2975 0.3589
C -0.4777 -0.5354 0.1566
C 2.1985 0.5000 -0.3846
C -0.7203 -1.6496 2.4185
C -1.0138 -2.8337 1.8830
C -0.4323 -0.3853 1.6666
C -0.1507 0.7585 -0.5785
N -2.0027 2.5608 -0.0068
H -0.6829 -1.5645 3.4986
H -0.0291 1.1756 -3.8115
O -0.1945 0.4560 -1.9391
O 1.0676 1.3421 -0.1973
H -0.7681 2.3173 -2.6663
H 3.0669 1.1378 -0.2581
H -1.0737 -2.9854 0.8144
H -1.4669 -0.8514 -0.1733
H -1.2118 -3.6898 2.5110
C -1.1691 1.7976 -0.2474
H -1.1484 0.3795 1.9805

**C=CCCC(C=O)(OC)OC, C8H14O3**

Harmonic vibrations (cm^-1): 32, 54, 66, 97, 117, 132, 138, 168, 206, 225, 272, 303, 323, 348, 380, 453, 464, 595, 648, 666, 781, 808, 904, 936, 948, 963, 1017, 1027, 1044, 1095, 1109, 1149, 1185, 1188, 1192, 1201, 1228, 1246, 1284, 1305, 1322, 1331, 1388, 1397, 1461, 1470, 1477, 1487, 1497, 1506, 1509, 1519, 1527, 1696, 1792, 2960, 3023, 3030, 3030, 3061, 3080, 3100, 3101, 3113, 3140, 3148, 3150, 3153, 3236
Zero-point energy: 5.765 eV
Entropy at 298.15 K (vibrations below 60 cm^-1 counted as 60): 480.3 J/(mol K)
Rotational constants (GHz): 1.690, 0.684, 0.567

25
C8H14O3
H 0.1017 1.7711 -0.5242
H 1.9538 2.6781 1.1293
H 1.1410 0.3950 -0.8471
C -2.3403 -0.7000 -2.1804
C 0.8307 0.7860 1.2610
H 4.0772 1.8490 1.9605
H -2.4421 -0.1755 1.2106
H 3.3532 0.1617 2.1702
O -0.7701 -1.4030 0.0838
O -2.5301 1.5689 0.1940
C 0.3537 0.7646 -0.1892
H 0.0323 1.1804 1.8967
H 0.2669 -2.0904 -1.5792
C 0.2873 -2.1539 -0.4916
C 3.2229 1.1941 1.8721
H 1.2592 -1.8125 -0.1310
O -1.1422 -0.0510 -1.7770
C 2.0510 1.6372 1.4205
H -2.3399 -0.6870 -3.2656
H 1.0403 -0.2271 1.6068
H -3.2196 -0.1646 -1.8184
C -0.8885 -0.0878 -0.4017
H -2.3694 -1.7309 -1.8270
H 0.1344 -3.1832 -0.1827
C -2.0635 0.4811 0.4095

**C=CCCC(CCO)(OC)OC, C9H18O3**

Harmonic vibrations (cm^-1): 53, 68, 75, 104, 132, 143, 162, 177, 197, 216, 231, 294, 315, 327, 376, 380, 405, 480, 519, 523, 530, 627, 656, 710, 829, 870, 897, 925, 931, 947, 999, 1017, 1028, 1070, 1090, 1099, 1116, 1132, 1178, 1185, 1186, 1202, 1222, 1231, 1247, 1272, 1284, 1313, 1325, 1365, 1391, 1393, 1410, 1461, 1462, 1470, 1473, 1479, 1485, 1496, 1507, 1511, 1520, 1525, 1532, 1693, 3008, 3025, 3029, 3033, 3050, 3058, 3075, 3086, 3100, 3101, 3108, 3113, 3138, 3141, 3146, 3161, 3233, 3760
Zero-point energy: 7.243 eV
Entropy at 298.15 K (vibrations below 60 cm^-1 counted as 60): 492.5 J/(mol K)
Rotational constants (GHz): 1.092, 0.711, 0.591

30
C9H18O3
O -1.6549 -0.7871 -0.7223
C 2.9355 1.6149 0.7847
C 2.5680 0.6077 -0.0054
C -0.4528 -0.1462 -0.2944
H 2.7001 -1.4661 0.3978
C 0.7145 -1.1299 -0.2726
H -0.6827 2.4409 -2.2818
C -0.9568 1.9430 -1.3563
H -0.8406 2.6447 -0.5295
H -0.3256 -1.3399 2.2202
C -0.7895 0.4377 1.0739
H -1.1467 -0.7752 -2.7340
H 0.9891 -1.3300 -1.3093
O -2.3700 -1.2365 1.9139
H 2.7836 1.5718 1.8560
H -1.2059 -0.1005 3.1030
C -1.1275 -0.5986 2.1374
H 1.7443 -0.5731 1.5566
H 3.3973 2.5059 0.3850
H -1.9958 1.6175 -1.4151
H 0.3619 -2.0683 0.1581
C -1.5912 -1.4310 -1.9862
H 0.0611 1.0398 1.3966
C 1.9586 -0.6675 0.4908
H 2.7230 0.6867 -1.0752
H -1.6487 1.1003 0.9699
H -2.6159 -1.6579 -2.2647
H -1.0227 -2.3603 -1.9341
H -2.4326 -1.3813 0.9633
O -0.0769 0.8384 -1.2263

**C=CCCC(CCl)(OC)OC, C8H15ClO2**

Harmonic vibrations (cm^-1): 43, 56, 84, 113, 131, 132, 150, 186, 192, 245, 286, 307, 325, 364, 384, 388, 462, 585, 612, 660, 770, 782, 810, 874, 935, 938, 967, 1010, 1022, 1042, 1087, 1109, 1134, 1157, 1183, 1185, 1193, 1222, 1227, 1248, 1289, 1308, 1313, 1327, 1352, 1401, 1460, 1467, 1474, 1488, 1492, 1500, 1508, 1512, 1524, 1528, 1695, 3025, 3028, 3028, 3068, 3080, 3096, 3099, 3115, 3116, 3140, 3147, 3147, 3148, 3177, 3236
Zero-point energy: 6.068 eV
Entropy at 298.15 K (vibrations below 60 cm^-1 counted as 60): 480.4 J/(mol K)
Rotational constants (GHz): 1.171, 0.642, 0.472

26
C8H15ClO2
H -2.4694 1.4484 0.4879
H 1.7537 -2.4317 -2.6636
H -1.7903 1.0665 -1.0948
H 1.2334 1.3634 -0.2252
H 3.3430 -1.6475 -3.1869
C -0.5585 -1.8131 1.1653
H -0.0905 -1.5458 2.1126
H 0.0309 -1.0747 -1.6403
C -1.5572 1.4260 -0.0989
H -1.9507 0.4078 2.7429
O -0.1500 0.9236 1.8377
Cl -0.9594 3.0924 -0.2422
H -0.7519 1.2752 3.7247
C 0.7656 0.3793 -0.2172
C -1.2064 1.2050 2.7414
H -1.6852 2.1568 2.5051
C 0.6010 -0.1441 -1.6416
C -0.5375 0.4986 0.5592
H 0.2054 -2.1831 0.4791
C 2.3672 -1.5429 -2.7360
C 1.9306 -0.3654 -2.2917
H -1.2954 -2.5934 1.3298
H 2.5733 0.5046 -2.3808
O -1.2646 -0.7129 0.6145
H 0.0337 0.5816 -2.2305
H 1.4287 -0.2746 0.3497